Calculated positions (Å), a relaxed molecule. Atoms in the order of the SMILES, hydrogens last

**C[Si](C)(C)Cc1cccc(CCl)c1**

Positions:
C1 -0.62 -2.31 -0.07
Si2 1.14 -1.67 -0.08
C3 1.71 -1.36 1.67
C4 2.26 -2.91 -0.92
C5 1.21 -0.05 -1.06
C6 0.34 1.01 -0.46
C7 0.84 1.90 0.49
C8 0.01 2.85 1.09
C9 -1.34 2.91 0.75
C10 -1.85 2.03 -0.20
C11 -3.30 2.07 -0.56
Cl12 -4.24 0.86 0.38
C13 -1.01 1.09 -0.79
H14 -0.67 -3.26 0.46
H15 -0.99 -2.48 -1.09
H16 -1.30 -1.61 0.42
H17 1.08 -0.62 2.16
H18 2.74 -1.00 1.69
H19 1.67 -2.28 2.25
H20 2.25 -3.86 -0.39
H21 1.95 -3.09 -1.95
H22 3.29 -2.55 -0.94
H23 2.25 0.28 -1.09
H24 0.91 -0.26 -2.09
H25 1.88 1.86 0.77
H26 0.41 3.53 1.82
H27 -1.99 3.64 1.21
H28 -3.47 1.83 -1.61
H29 -3.75 3.04 -0.34
H30 -1.42 0.41 -1.53

Aromatic bonds: C6:C7, C6:C13, C7:C8, C8:C9, C9:C10, C10:C13

Angles: C1–Si2–C3 110°, C1–Si2–C4 110°, C1–Si2–C5 109°, C3–Si2–C4 110°, C3–Si2–C5 109°, C4–Si2–C5 108°, Si2–C5–C6 112°, C5–C6–C7 121°, C5–C6–C13 121°, C7–C6–C13 118°, C6–C7–C8 121°, C7–C8–C9 120°, C8–C9–C10 120°, C9–C10–C11 120°, C9–C10–C13 120°, C11–C10–C13 120°, C10–C11–Cl12 111°, C6–C13–C10 122°